## Bonds broken and formed, computed (gas phase, 298.15 K, bond dissociation enthalpies in kJ/mol, machine-learned potential, ±2 kJ/mol)

CSCN=CC(N)=O + CCl (chloromethane) → CC(N)=O (acetamide) + CSCN=CCl
Broken: C-C in CSCN=CC(N)=O 373.7, C-Cl in CCl (chloromethane) 349.7
Formed: C-C in CC(N)=O (acetamide) 366.9, C-Cl in CSCN=CCl 363.7
ΔH = 723.4 - 730.6 = -7.2 kJ/mol